Arch cut from silicon, H64Si50, heated, 1.5 ps at each temperature, computed:

| temperature (K) | bonds left from before heating | pieces | outcome |
| --- | --- | --- | --- |
| 300 | 100% | 1 | holds its shape |
| 700 | 100% | 1 | holds its shape |
| 1100 | 100% | 1 | holds its shape |
| 1600 | 100% | 1 | bends but holds |
| 2200 | 100% | 1 | bends but holds |

---

Spiral cut from copper, Cu44:

Root-mean-square spreads of the atoms along three axes (Å): as cut 4.1 × 3.9 × 3.2, relaxed 2.5 × 2.1 × 1.9

Energy released: 39.7 eV, error not measured